Reaction thermochemistry, calculated (isolated molecules, 298.15 K, ±1.8 to 4 kJ/mol):

reaction,heat of reaction (kJ/mol),Gibbs energy of reaction (kJ/mol)
CC(=O)C(C#N)NC(=O)c1ccccc1 + ClCl (chlorine) = CC(=O)C(C#N)NC(=O)c1ccc(Cl)cc1 + Cl (hydrogen chloride),-122,-119
CC(=O)C(C#N)NC(=O)c1ccccc1 + CO (methanol) = COC(C)(O)C(C#N)NC(=O)c1ccccc1,-42,18
CC(=O)C(C#N)NC(=O)c1ccccc1 + O[N+](=O)[O-] (nitric acid) = CC(=O)C(C#N)NC(=O)c1ccc([N+](=O)[O-])cc1 + O (water),-121,-114
CC(=O)C(C#N)NC(=O)c1ccccc1 + NO (hydroxylamine) = CC(=NO)C(C#N)NC(=O)c1ccccc1 + O (water),-43,-37
CC(=O)C(C#N)NC(=O)c1ccccc1 + C (methane) = CC(=O)C(C#N)NC=O + Cc1ccccc1 (toluene),39,26
CC(=O)C(C#N)NC(=O)c1ccccc1 + O (water) = CC(O)(O)C(C#N)NC(=O)c1ccccc1,-32,20
CC(=O)C(C#N)NC(=O)c1ccccc1 + ClCl (chlorine) = CC(=O)C(C#N)NC(=O)c1ccccc1Cl + Cl (hydrogen chloride),-110,-106
CC(=O)C(C#N)NC(=O)c1ccccc1 + O[N+](=O)[O-] (nitric acid) = CC(=O)C(C#N)NC(=O)c1ccccc1[N+](=O)[O-] + O (water),-104,-97
O=[N+]([O-])c1csc(C(F)(F)F)n1 + 3 [H][H] (hydrogen) = Nc1csc(C(F)(F)F)n1 + 2 O (water),-491,-478
O=[N+]([O-])c1csc(C(F)(F)F)n1 + ClCl (chlorine) = O=[N+]([O-])c1nc(C(F)(F)F)sc1Cl + Cl (hydrogen chloride),-83,-81
O=[N+]([O-])c1csc(C(F)(F)F)n1 + C (methane) = Cc1nc([N+](=O)[O-])cs1 + FC(F)F (fluoroform),-18,-28
O=[N+]([O-])c1csc(C(F)(F)F)n1 + O[N+](=O)[O-] (nitric acid) = O=[N+]([O-])c1nc(C(F)(F)F)sc1[N+](=O)[O-] + O (water),-57,-52
CC#CC=CCC#N + Br (hydrogen bromide) = CC#CC(Br)CCC#N,-56,-10
CC#CC=CCC#N + O (water) = CC#CCC(O)CC#N,-43,6
CC#CC=CCC#N + Cl (hydrogen chloride) = CC#CC(Cl)CCC#N,-45,0
CC#CC=CCC#N + C (methane) = CC#CC=CC + CC#N (acetonitrile),1,-5
CC#CC=CCC#N + ClCl (chlorine) = CC#CC=CC(Cl)C#N + Cl (hydrogen chloride),-95,-94
CC#CC=CCC#N + Br (hydrogen bromide) = CC#CCC(Br)CC#N,-60,-14
CC#CC=CCC#N + ClCl (chlorine) = N#CCC=CC#CCCl + Cl (hydrogen chloride),-98,-95
CC#CC=CCC#N + [H][H] (hydrogen) = CC#CCCCC#N,-117,-79
BrC1=CCC1 + Cl (hydrogen chloride) = ClC1=CCC1 + Br (hydrogen bromide),4,4
BrC1=CCC1 + Br (hydrogen bromide) = BrC1(Br)CCC1,-76,-29
BrC1=CCC1 + ClCl (chlorine) = ClC1CC=C1Br + Cl (hydrogen chloride),-123,-121
BrC1=CCC1 + O (water) = OC1(Br)CCC1,-76,-27
BrC1=CCC1 + Cl (hydrogen chloride) = ClC1(Br)CCC1,-71,-24
BrC1=CCC1 + ClCl (chlorine) = ClC1C=C(Br)C1 + Cl (hydrogen chloride),-125,-123
BrC1=CCC1 + Br (hydrogen bromide) = BrC1CCC1Br,-89,-42
BrC1=CCC1 + Cl (hydrogen chloride) = ClC1CCC1Br,-82,-37
C#CCN1CC1NC(C)=O + C (methane) = C#C (acetylene) + CCN1CC1NC(C)=O,18,19
C#CCN1CC1NC(C)=O + C (methane) = C#CC (propyne) + CC(=O)NC1CN1C,7,2
C#CCN1CC1NC(C)=O + ClCl (chlorine) = C#CCN1CC1NC(=O)CCl + Cl (hydrogen chloride),-113,-108
C#CCN1CC1NC(C)=O + [H][H] (hydrogen) = C=CCN1CC1NC(C)=O,-174,-138
C#CCN1CC1NC(C)=O + ClCl (chlorine) = C#CCN1C(Cl)C1NC(C)=O + Cl (hydrogen chloride),-127,-125
C#CCN1CC1NC(C)=O + O (water) = C#CCN1CC1N + CC(=O)O (acetic acid),14,10
CC(CF)C[N+](=O)[O-] + C (methane) = CCCF + CC[N+](=O)[O-],15,6
CC(CF)C[N+](=O)[O-] + C (methane) = CC (ethane) + O=[N+]([O-])CCCF,17,14
CC(CF)C[N+](=O)[O-] + ClCl (chlorine) = CC(C[N+](=O)[O-])C(F)Cl + Cl (hydrogen chloride),-128,-125
CC(CF)C[N+](=O)[O-] + ClCl (chlorine) = CC(Cl)(CF)C[N+](=O)[O-] + Cl (hydrogen chloride),-120,-114
CC(CF)C[N+](=O)[O-] + 3 [H][H] (hydrogen) = CC(CN)CF + 2 O (water),-430,-416
CC(C)(C)c1cnc(CO)cn1 + O[N+](=O)[O-] (nitric acid) = CC(C)(C)c1cnc(CO)c([N+](=O)[O-])n1 + O (water),-110,-102
CC(C)(C)c1cnc(CO)cn1 + ClCl (chlorine) = CC(C)(C)c1cnc(C(O)Cl)cn1 + Cl (hydrogen chloride),-139,-134
CC(C)(C)c1cnc(CO)cn1 + ClCl (chlorine) = CC(C)(CCl)c1cnc(CO)cn1 + Cl (hydrogen chloride),-121,-118
CC(C)(C)c1cnc(CO)cn1 + ClCl (chlorine) = CC(C)(C)c1cnc(CO)c(Cl)n1 + Cl (hydrogen chloride),-131,-127
CC(C)(C)c1cnc(CO)cn1 = CC(C)(C)c1cnc(C=O)cn1 + [H][H] (hydrogen),74,38
CC(C)(C)c1cnc(CO)cn1 + ClCl (chlorine) = CC(C)(C)c1ncc(CO)nc1Cl + Cl (hydrogen chloride),-109,-107
CC(C)(C)c1cnc(CO)cn1 + O[N+](=O)[O-] (nitric acid) = CC(C)(C)c1ncc(CO)nc1[N+](=O)[O-] + O (water),-91,-85
COC(=O)N1CCC(O)C1 + ClCl (chlorine) = COC(=O)N1CC(O)CC1Cl + Cl (hydrogen chloride),-132,-131
COC(=O)N1CCC(O)C1 + ClCl (chlorine) = COC(=O)N1CCC(O)(Cl)C1 + Cl (hydrogen chloride),-140,-136
COC(=O)N1CCC(O)C1 = COC(=O)N1C=CCC1 + O (water),34,-17
COC(=O)N1CCC(O)C1 = COC(=O)N1CC=CC1 + O (water),40,-9
COC(=O)N1CCC(O)C1 + O (water) = CO (methanol) + O=C(O)N1CCC(O)C1,17,12
COC(=O)N1CCC(O)C1 = COC(=O)N1CCC(=O)C1 + [H][H] (hydrogen),65,26